Geometry (calculated, gas phase, Å, at the energy minimum):

20
C8H8N2O2
C 1.09 -0.99 -1.30
H -3.81 2.38 1.96
H 3.24 -1.14 1.04
H -2.06 0.40 -1.64
C 3.14 -1.87 -1.07
C -0.20 -0.54 -1.75
H 4.07 -2.38 -1.25
H -0.21 0.45 0.87
C 2.76 -1.27 0.08
H -0.40 -0.82 -2.78
O 1.52 -0.72 -0.04
H 1.98 -2.04 -2.99
O -0.88 1.56 2.76
C -1.09 0.63 0.26
C -1.15 0.16 -1.10
N -3.03 2.27 2.57
N -2.09 1.28 0.75
C -1.90 1.70 2.11
H -3.04 2.63 3.51
C 2.05 -1.69 -1.98
SMILES: NC(=O)/N=C/C=C\c1ccco1

20
C8H8N2O2
H 1.55 -1.72 4.44
H -0.34 1.86 -0.94
H -2.32 1.65 -4.31
C -0.10 0.92 -0.47
C -0.13 -0.27 -1.31
C 0.61 -0.12 1.73
C 1.25 -1.39 3.47
H 0.21 1.91 1.33
O 0.67 -1.41 1.31
C 0.23 0.95 0.84
C 0.95 -0.05 3.06
H 0.99 0.84 3.65
H 1.16 -3.22 2.19
N -2.09 0.94 -3.64
H 0.14 -1.21 -0.87
N -0.48 -0.30 -2.55
O 0.00 1.81 -3.40
C -0.79 0.91 -3.21
H -2.58 0.07 -3.68
C 1.06 -2.16 2.37
SMILES: NC(=O)/N=C\C=C/c1ccco1

20
C8H8N2O2
H -3.18 -1.68 3.18
H -0.66 0.42 0.54
C 1.52 0.26 -1.11
C 2.60 0.22 -1.94
H 4.25 1.74 -2.18
C 3.34 1.42 -1.71
C -2.87 -0.37 1.65
C -0.59 -0.47 -0.06
H 2.80 3.04 -0.26
C -1.62 -1.49 0.06
H -1.50 -2.36 -0.59
O 1.54 1.41 -0.38
C 0.43 -0.66 -0.91
H 2.84 -0.57 -2.64
N -3.01 -0.72 2.96
C 2.65 2.10 -0.75
N -2.64 -1.50 0.84
H 0.47 -1.55 -1.52
O -2.98 0.77 1.24
H -3.38 -0.02 3.58
SMILES: NC(=O)/N=C\C=C\c1ccco1

19
C6H8O4S
O -1.82 -0.05 0.39
C -1.85 -1.36 0.06
S 3.26 2.05 0.87
H -2.89 -3.12 0.64
C 1.48 1.25 -1.00
H -3.58 -1.60 1.29
C -2.67 -2.14 1.05
C 0.48 0.47 -0.13
O -1.29 -1.81 -0.90
H 3.20 0.07 -0.49
C -0.98 0.73 -0.44
H 2.74 1.15 1.71
H -2.08 -2.25 1.96
H -1.17 0.54 -1.49
H 3.53 1.55 -1.44
H -1.21 1.78 -0.23
C 2.93 1.11 -0.65
O 0.86 -0.29 0.72
O 1.06 1.93 -1.91
SMILES: CC(=O)OCC(=O)C(=O)CS

29
C9H14F3NOS
H -0.71 -0.44 1.47
C -0.77 -0.78 0.43
C 1.05 1.39 0.58
H -1.91 -2.52 1.00
H 0.77 -1.47 -0.94
C -0.93 0.47 -0.45
F 2.46 3.05 1.46
H -0.52 -0.21 -2.30
C 1.62 2.79 0.42
H -2.89 -1.08 0.76
H 1.40 -1.13 2.03
C -2.04 -1.64 0.37
H 2.84 0.66 1.50
H 0.36 -2.61 0.31
S -2.44 -2.22 -1.29
O 0.28 1.18 -0.58
H 0.44 1.41 1.49
C 2.15 0.35 0.72
F 2.88 0.38 -0.48
N -1.30 0.22 -1.83
H -2.72 -0.66 -3.06
F 0.62 3.69 0.49
H 2.16 2.92 -0.51
H -1.70 1.11 -0.01
H 2.55 -1.71 0.84
C -2.51 -0.54 -2.00
C 0.52 -1.55 0.12
C 1.68 -1.06 0.98
H -3.33 -0.01 -1.53
SMILES: FC(F)[C@H]1O[C@H]2NCSC[C@H]2CC[C@H]1F

29
C9H14F3NOS
C -1.29 1.11 0.56
C 1.86 0.25 0.74
F 0.05 1.53 2.47
H 1.06 1.71 -0.66
H -0.31 2.94 1.11
H -1.93 0.84 1.40
C 1.19 -1.01 0.17
H 1.91 0.15 1.83
H -0.44 -0.93 1.58
F -1.31 2.55 -1.31
H -1.36 -1.79 -1.85
C 1.23 1.60 0.41
S 0.83 -2.77 -1.93
C -0.87 -2.59 -1.30
F -2.67 2.99 0.34
C 1.42 -1.16 -1.33
H 1.93 2.38 0.70
H -2.89 1.42 -0.87
H 0.93 -0.37 -1.89
H 2.49 -1.13 -1.55
H -0.58 -3.06 0.66
O -0.96 -0.02 -0.20
N -0.97 -2.29 0.12
C -0.09 1.87 1.12
H 1.65 -1.87 0.66
H 2.89 0.27 0.39
H -1.37 -3.53 -1.51
C -2.11 1.98 -0.37
C -0.30 -1.06 0.50
SMILES: FC(F)[C@H]1O[C@H]2NCSC[C@H]2CC[C@@H]1F